# Electron affinities of radicals, computed (gas phase, 298.15 K, ±2 kJ/mol)

radical	anion	electron affinity (kJ/mol)
[CH2]C(=O)Nc1ccc(OC(C)=O)o1	[CH2-]C(=O)Nc1ccc(OC(C)=O)o1	190.1
CC(=O)[N]c1ccc(OC(C)=O)o1	CC(=O)[N-]c1ccc(OC(C)=O)o1	242.4
[CH2]C(=O)Oc1ccc(NC(C)=O)o1	[CH2-]C(=O)Oc1ccc(NC(C)=O)o1	244.4
[CH2]C(=O)Nc1ccc(S(C)(=O)=O)o1	[CH2-]C(=O)Nc1ccc(S(C)(=O)=O)o1	236.5
CC(=O)[N]c1ccc(S(C)(=O)=O)o1	CC(=O)[N-]c1ccc(S(C)(=O)=O)o1	300.5
[CH2]S(=O)(=O)c1ccc(NC(C)=O)o1	[CH2-]S(=O)(=O)c1ccc(NC(C)=O)o1	240.5
[CH2]C(=O)Nc1ccco1	[CH2-]C(=O)Nc1ccco1	185.3
CC(=O)[N]c1ccco1	CC(=O)[N-]c1ccco1	231.8
[CH2]C(=O)Oc1ccc(-c2ccccc2)o1	[CH2-]C(=O)Oc1ccc(-c2ccccc2)o1	234.4
[CH2]C(=O)Oc1ccc(-c2ccncc2)o1	[CH2-]C(=O)Oc1ccc(-c2ccncc2)o1	253.0
[CH2]C(=O)Oc1ccc(C(=O)N=[N+]=[N-])o1	[CH2-]C(=O)Oc1ccc(C(=O)N=[N+]=[N-])o1	273.0
[CH2]C(=O)Oc1ccc(C2CC2)o1	[CH2-]C(=O)Oc1ccc(C2CC2)o1	215.2
[CH2]C(=O)Oc1ccc(C=O)o1	[CH2-]C(=O)Oc1ccc(C=O)o1	267.1